# Computed effects of one substituent (gas phase, 298.15 K, machine-learned potential, ±2 kJ/mol)

## Bond dissociation enthalpy

| substituent | molecule | product | bond dissociation enthalpy (kJ/mol) |
| --- | --- | --- | --- |
| tert-butyl | COC(=O)c1ccc2cccc(C(C)(C)C)c2c1 | COC(=O)c1ccc2c[c]cc(C(C)(C)C)c2c1 + [H] | 470.5 |
| hydroxy | COC(=O)c1ccc2cccc(O)c2c1 | COC(=O)c1ccc2c[c]cc(O)c2c1 + [H] | 471.8 |
| H | COC(=O)c1ccc2ccccc2c1 | COC(=O)c1ccc2c[c]ccc2c1 + [H] | 471.9 |
| bromo | COC(=O)c1ccc2cccc(Br)c2c1 | COC(=O)c1ccc2c[c]cc(Br)c2c1 + [H] | 472.8 |
| carbamoyl | COC(=O)c1ccc2cccc(C(N)=O)c2c1 | COC(=O)c1ccc2c[c]cc(C(N)=O)c2c1 + [H] | 472.8 |
| carboxy | COC(=O)c1ccc2cccc(C(=O)O)c2c1 | COC(=O)c1ccc2c[c]cc(C(=O)O)c2c1 + [H] | 473.9 |
| methylsulfonyl | COC(=O)c1ccc2cccc(S(C)(=O)=O)c2c1 | COC(=O)c1ccc2c[c]cc(S(C)(=O)=O)c2c1 + [H] | 474.5 |
| cyano | COC(=O)c1ccc2cccc(C#N)c2c1 | COC(=O)c1ccc2c[c]cc(C#N)c2c1 + [H] | 475.2 |

| substituent | molecule | product | bond dissociation enthalpy (kJ/mol) |
| --- | --- | --- | --- |
| aminomethyl | COC(=O)CC(O)CCN | COC(=O)[CH]C(O)CCN + [H] | 397.7 |
| methylthio | COC(=O)CC(O)CSC | COC(=O)[CH]C(O)CSC + [H] | 399.0 |
| amino | COC(=O)CC(O)CN | COC(=O)[CH]C(O)CN + [H] | 401.1 |
| methoxy | COCC(O)CC(=O)OC | COCC(O)[CH]C(=O)OC + [H] | 403.1 |
| chloro | COC(=O)CC(O)CCl | COC(=O)[CH]C(O)CCl + [H] | 404.6 |
| tert-butyl | COC(=O)CC(O)CC(C)(C)C | COC(=O)[CH]C(O)CC(C)(C)C + [H] | 405.3 |
| carboxy | COC(=O)CC(O)CC(=O)O | COC(=O)[CH]C(O)CC(=O)O + [H] | 405.6 |
| fluoro | COC(=O)CC(O)CF | COC(=O)[CH]C(O)CF + [H] | 405.7 |

## Hydration of the carbonyl group with O

| substituent | molecule | product | reaction enthalpy (kJ/mol) |
| --- | --- | --- | --- |
| carboxy | O=C(O)CC(=O)CS | O=C(O)CC(O)(O)CS | -47.8 |
| mercapto | O=C(CS)CS | OC(O)(CS)CS | -45.6 |
| chloro | O=C(CS)CCl | OC(O)(CS)CCl | -44.5 |
| dimethylamino | CN(C)CC(=O)CS | CN(C)CC(O)(O)CS | -43.6 |
| carbamoyl | NC(=O)CC(=O)CS | NC(=O)CC(O)(O)CS | -43.1 |
| bromo | O=C(CS)CBr | OC(O)(CS)CBr | -42.6 |
| ethynyl | C#CCC(=O)CS | C#CCC(O)(O)CS | -41.3 |
| methyl | CCC(=O)CS | CCC(O)(O)CS | -33.5 |